Bond lengths and angles (calculated, gas phase, atoms numbered as in the SMILES, hydrogens last)

CO[C@@H]1CCC[C@@H](C(=O)N(C(C)=O)[C@@]2(Cl)CCCN2)C1:

bond: length (Å)
C1-O2: 1.410
O2-C3: 1.420
C3-C4: 1.526
C4-C5: 1.525
C5-C6: 1.526
C6-C7: 1.524
C7-C8: 1.511
C8=O9: 1.204
C8-N10: 1.430
N10-C11: 1.398
C11-C12: 1.511
C11=O13: 1.212
N10-C14: 1.450
C14-Cl15: 1.893
C14-C16: 1.525
C16-C17: 1.536
C17-C18: 1.540
C18-N19: 1.460
C7-C20: 1.539
C20-C3: 1.520
N19-C14: 1.405
C1-H21: 1.086
C1-H22: 1.094
C1-H23: 1.093
C3-H24: 1.097
C4-H25: 1.093
C4-H26: 1.090
C5-H27: 1.090
C5-H28: 1.092
C6-H29: 1.092
C6-H30: 1.092
C7-H31: 1.087
C12-H32: 1.086
C12-H33: 1.088
C12-H34: 1.086
C16-H35: 1.082
C16-H36: 1.090
C17-H37: 1.087
C17-H38: 1.087
C18-H39: 1.092
C18-H40: 1.088
N19-H41: 1.010
C20-H42: 1.093
C20-H43: 1.091

angle: value (degrees)
C1-O2-C3: 113.7
O2-C3-C4: 112.4
O2-C3-C20: 106.1
C4-C3-C20: 110.6
C3-C4-C5: 111.3
C4-C5-C6: 111.1
C5-C6-C7: 110.7
C6-C7-C8: 112.2
C6-C7-C20: 110.7
C8-C7-C20: 106.5
C7-C8-O9: 122.7
C7-C8-N10: 115.5
O9-C8-N10: 121.3
C8-N10-C11: 121.5

CO[C@@H]1CCC[C@@H](C(=O)N(C(C)=O)[C@]2(Cl)CCCN2)C1:

bond: length (Å)
C1-O2: 1.409
O2-C3: 1.421
C3-C4: 1.526
C4-C5: 1.525
C5-C6: 1.525
C6-C7: 1.524
C7-C8: 1.509
C8=O9: 1.207
C8-N10: 1.426
N10-C11: 1.403
C11-C12: 1.511
C11=O13: 1.208
N10-C14: 1.451
C14-Cl15: 1.879
C14-C16: 1.531
C16-C17: 1.540
C17-C18: 1.534
C18-N19: 1.461
C7-C20: 1.539
C20-C3: 1.519
N19-C14: 1.411
C1-H21: 1.094
C1-H22: 1.086
C1-H23: 1.093
C3-H24: 1.097
C4-H25: 1.090
C4-H26: 1.093
C5-H27: 1.092
C5-H28: 1.090
C6-H29: 1.092
C6-H30: 1.092
C7-H31: 1.088
C12-H32: 1.088
C12-H33: 1.086
C12-H34: 1.086
C16-H35: 1.089
C16-H36: 1.081
C17-H37: 1.087
C17-H38: 1.087
C18-H39: 1.093
C18-H40: 1.087
N19-H41: 1.010
C20-H42: 1.090
C20-H43: 1.092

angle: value (degrees)
C1-O2-C3: 113.5
O2-C3-C4: 112.3
O2-C3-C20: 106.3
C4-C3-C20: 110.7
C3-C4-C5: 111.2
C4-C5-C6: 111.0
C5-C6-C7: 110.6
C6-C7-C8: 112.4
C6-C7-C20: 110.5
C8-C7-C20: 106.0
C7-C8-O9: 122.3
C7-C8-N10: 115.8
O9-C8-N10: 121.4
C8-N10-C11: 121.3

CO[C@@H]1CCC[C@H](C(=O)N(C(C)=O)[C@@]2(Cl)CCCN2)C1:

bond: length (Å)
C1-O2: 1.409
O2-C3: 1.416
C3-C4: 1.517
C4-C5: 1.524
C5-C6: 1.524
C6-C7: 1.535
C7-C8: 1.516
C8=O9: 1.213
C8-N10: 1.406
N10-C11: 1.430
C11-C12: 1.508
C11=O13: 1.204
N10-C14: 1.444
C14-Cl15: 1.921
C14-C16: 1.530
C16-C17: 1.539
C17-C18: 1.536
C18-N19: 1.456
C7-C20: 1.526
C20-C3: 1.524
N19-C14: 1.398
C1-H21: 1.086
C1-H22: 1.095
C1-H23: 1.092
C3-H24: 1.101
C4-H25: 1.093
C4-H26: 1.090
C5-H27: 1.090
C5-H28: 1.094
C6-H29: 1.094
C6-H30: 1.091
C7-H31: 1.089
C12-H32: 1.088
C12-H33: 1.085
C12-H34: 1.088
C16-H35: 1.082
C16-H36: 1.091
C17-H37: 1.087
C17-H38: 1.087
C18-H39: 1.087
C18-H40: 1.093
N19-H41: 1.009
C20-H42: 1.091
C20-H43: 1.090

angle: value (degrees)
C1-O2-C3: 113.7
O2-C3-C4: 106.7
O2-C3-C20: 112.3
C4-C3-C20: 110.8
C3-C4-C5: 111.3
C4-C5-C6: 111.2
C5-C6-C7: 110.0
C6-C7-C8: 109.8
C6-C7-C20: 110.1
C8-C7-C20: 109.8
C7-C8-O9: 121.2
C7-C8-N10: 118.5
O9-C8-N10: 120.1
C8-N10-C11: 121.3

CO[C@@H]1CCC[C@H](C(=O)N(C(C)=O)[C@]2(Cl)CCCN2)C1:

bond: length (Å)
C1-O2: 1.409
O2-C3: 1.414
C3-C4: 1.523
C4-C5: 1.526
C5-C6: 1.523
C6-C7: 1.534
C7-C8: 1.512
C8=O9: 1.208
C8-N10: 1.427
N10-C11: 1.430
C11-C12: 1.505
C11=O13: 1.207
N10-C14: 1.447
C14-Cl15: 1.916
C14-C16: 1.529
C16-C17: 1.534
C17-C18: 1.537
C18-N19: 1.460
C7-C20: 1.532
C20-C3: 1.517
N19-C14: 1.401
C1-H21: 1.086
C1-H22: 1.092
C1-H23: 1.095
C3-H24: 1.102
C4-H25: 1.090
C4-H26: 1.093
C5-H27: 1.094
C5-H28: 1.090
C6-H29: 1.091
C6-H30: 1.092
C7-H31: 1.086
C12-H32: 1.088
C12-H33: 1.086
C12-H34: 1.084
C16-H35: 1.083
C16-H36: 1.090
C17-H37: 1.086
C17-H38: 1.087
C18-H39: 1.092
C18-H40: 1.088
N19-H41: 1.009
C20-H42: 1.090
C20-H43: 1.092

angle: value (degrees)
C1-O2-C3: 113.7
O2-C3-C4: 112.9
O2-C3-C20: 106.4
C4-C3-C20: 110.9
C3-C4-C5: 110.7
C4-C5-C6: 111.3
C5-C6-C7: 110.2
C6-C7-C8: 108.5
C6-C7-C20: 110.0
C8-C7-C20: 110.4
C7-C8-O9: 120.5
C7-C8-N10: 120.6
O9-C8-N10: 118.8
C8-N10-C11: 113.2

C#CCN(C)C(=O)CCC(C)=O:

bond: length (Å)
C1#C2: 1.205
C2-C3: 1.465
C3-N4: 1.452
N4-C5: 1.448
N4-C6: 1.361
C6=O7: 1.224
C6-C8: 1.520
C8-C9: 1.515
C9-C10: 1.517
C10-C11: 1.501
C10=O12: 1.212
C1-H13: 1.062
C3-H14: 1.087
C3-H15: 1.093
C5-H16: 1.084
C5-H17: 1.089
C5-H18: 1.093
C8-H19: 1.089
C8-H20: 1.091
C9-H21: 1.088
C9-H22: 1.093
C11-H23: 1.090
C11-H24: 1.085
C11-H25: 1.091

angle: value (degrees)
C1-C2-C3: 179.1
C2-C3-N4: 112.1
C3-N4-C5: 116.5
C3-N4-C6: 118.4
C5-N4-C6: 124.3
N4-C6-O7: 122.2
N4-C6-C8: 117.1
O7-C6-C8: 120.7
C6-C8-C9: 109.5
C8-C9-C10: 111.1
C9-C10-C11: 116.6
C9-C10-O12: 120.9
C11-C10-O12: 122.5

C/N=C(/[SiH3])CCCl:

bond: length (Å)
C1-N2: 1.453
N2=C3: 1.281
C3-Si4: 1.883
C3-C5: 1.521
C5-C6: 1.518
C6-Cl7: 1.786
C1-H8: 1.091
C1-H9: 1.089
C1-H10: 1.089
Si4-H11: 1.478
Si4-H12: 1.480
Si4-H13: 1.469
C5-H14: 1.089
C5-H15: 1.091
C6-H16: 1.086
C6-H17: 1.087

angle: value (degrees)
C1-N2-C3: 121.1
N2-C3-Si4: 115.6
N2-C3-C5: 125.9
Si4-C3-C5: 118.4
C3-C5-C6: 109.9
C5-C6-Cl7: 110.9